## Computed electron affinities of radicals (gas phase, 298.15 K, machine-learned potential, ±0.5 kcal/mol)

radical: anion | electron affinity (kcal/mol)
N#C[CH]OC(=O)OCB(O)O: N#C[CH-]OC(=O)OCB(O)O | 44.9
N#C[CH]OC(=O)OCc1ccncc1: N#C[CH-]OC(=O)OCc1ccncc1 | 44.9
N#CCOC(=O)OCB([O])O: N#CCOC(=O)OCB([O-])O | 83.0